## Conformers (calculated, isolated molecules, atoms numbered as in the SMILES, hydrogens last, ±0.004 eV)

### O=C(N[C@@]12CCCC[C@@H]1CC2)c1cncnn1

conformer  shape                                                                                                 ΔE (eV)
1          O1-C2-N3-C4 0°; C2-N3-C4-C5 180°; O1-C2-C12-C13 0°; N3 on C4 axial; C11 on C4 axial; C10 on C9 axial  0.000
2          O1-C2-N3-C4 1°; C2-N3-C4-C5 -87°; O1-C2-C12-C13 1°                                                    0.038
3          O1-C2-N3-C4 3°; C2-N3-C4-C5 68°; O1-C2-C12-C13 0°                                                     0.076
4          O1-C2-N3-C4 0°; C2-N3-C4-C5 -177°; O1-C2-C12-C13 -1°                                                  0.095

### O=C(N[C@@]12CCCC[C@H]1CC2)c1cncnn1

conformer  shape                                                                                                                                              ΔE (eV)
1          O1-C2-N3-C4 2°; C2-N3-C4-C5 73°; O1-C2-C12-C13 0°; N3 on C4 axial; C11 on C4 equatorial; C10 on C9 equatorial                                      0.000
2          O1-C2-N3-C4 1°; C2-N3-C4-C5 71°; O1-C2-C12-C13 1°                                                                                                  0.166
3          O1-C2-N3-C4 5°; C2-N3-C4-C5 -147°; O1-C2-C12-C13 1°; N3 on C4 axial; C11 on C4 equatorial; C10 on C9 equatorial; hydrogen bond N3-H···N17 2.12 Å   0.210
4          O1-C2-N3-C4 -4°; C2-N3-C4-C5 -68°; O1-C2-C12-C13 -1°; N3 on C4 axial; C11 on C4 equatorial; C10 on C9 equatorial; hydrogen bond N3-H···N17 2.10 Å  0.292

### C#C/C(=C/C(F)F)C1CC1

conformer  shape                                ΔE (eV)
1          C3-C4-C5-F6 -134°; C2-C3-C8-C9 -36°  0.000
2          C3-C4-C5-F6 109°; C2-C3-C8-C9 131°   0.066
3          C3-C4-C5-F6 83°; C2-C3-C8-C9 112°    0.187

### CO[SiH2]c1ccc(C(F)(F)F)cc1

conformer  shape                                                     ΔE (eV)
1          C1-O2-Si3-C4 59°; O2-Si3-C4-C5 -130°; C6-C7-C8-F9 -28°    0.000
2          C1-O2-Si3-C4 -176°; O2-Si3-C4-C5 -155°; C6-C7-C8-F9 -31°  0.020
3          C1-O2-Si3-C4 -180°; O2-Si3-C4-C5 90°; C6-C7-C8-F9 89°     0.035

### O=[N+]([O-])[C@@H]1CNN([C@@H](O)c2ccncn2)C1

conformer  shape                                                                                                       ΔE (eV)
1          O1-N2-C4-C5 50°; N6-N7-C8-O9 73°; N7-C8-O9-H22 130°; N7-C8-C10-C11 48°; hydrogen bond O9-H···N15 1.95 Å     0.000
2          O1-N2-C4-C5 -130°; N6-N7-C8-O9 -59°; N7-C8-O9-H22 126°; N7-C8-C10-C11 49°; hydrogen bond O9-H···N15 1.95 Å  0.077
3          O1-N2-C4-C5 113°; N6-N7-C8-O9 61°; N7-C8-O9-H22 126°; N7-C8-C10-C11 49°; hydrogen bond O9-H···N15 1.97 Å    0.103
4          O1-N2-C4-C5 -136°; N6-N7-C8-O9 53°; N7-C8-O9-H22 -40°; N7-C8-C10-C11 -95°                                   0.256

### O=[N+]([O-])[C@@H]1CNN([C@H](O)c2ccncn2)C1

conformer  shape                                                                                                        ΔE (eV)
1          O1-N2-C4-C5 51°; N6-N7-C8-O9 64°; N7-C8-O9-H22 -126°; N7-C8-C10-C11 -50°; hydrogen bond O9-H···N15 1.94 Å    0.000
2          O1-N2-C4-C5 147°; N6-N7-C8-O9 -68°; N7-C8-O9-H22 -122°; N7-C8-C10-C11 -52°; hydrogen bond O9-H···N15 1.96 Å  0.082
3          O1-N2-C4-C5 123°; N6-N7-C8-O9 61°; N7-C8-O9-H22 -102°; N7-C8-C10-C11 -60°; hydrogen bond O9-H···N15 2.05 Å   0.310